## Conformers (computed, isolated molecules, atoms numbered as in the SMILES, hydrogens last, ±0.004 eV)

### CP(C)[C@@H]1CCCC[C@@H](C#C[C@H]2CCc3ncncc3C2)C1

conformer	shape	energy above the lowest (eV)
1	C1-P2-C4-C5 -175°	0.000
2	C1-P2-C4-C5 -75°	0.010
3	C1-P2-C4-C5 -162°	0.011
4	C1-P2-C4-C5 80°	0.027
5	C1-P2-C4-C5 43°	0.050

### CP(C)[C@@H]1CCCC[C@H](C#C[C@@H]2CCc3ncncc3C2)C1

conformer	shape	energy above the lowest (eV)
1	C1-P2-C4-C5 -74°	0.000
2	C1-P2-C4-C5 -170°	0.046
3	C1-P2-C4-C5 43°	0.057
4	C1-P2-C4-C5 45°	0.059
5	C1-P2-C4-C5 61°	0.061

### CP(C)[C@@H]1CCCC[C@H](C#C[C@H]2CCc3ncncc3C2)C1

conformer	shape	energy above the lowest (eV)
1	C1-P2-C4-C5 -163°	0.000
2	C1-P2-C4-C5 -39°	0.010
3	C1-P2-C4-C5 87°	0.030
4	C1-P2-C4-C5 -42°	0.046
5	C1-P2-C4-C5 -163°	0.070

### CP(C)[C@@H]1CCCC[C@H](CN)[C@@](NN)(OC(=O)c2nnco2)C1

conformer	shape	energy above the lowest (eV)
1	C1-P2-C4-C5 41°; C8-C9-C10-N11 -77°; C9-C10-N11-H42 147°; C9-C12-N13-N14 170°; C12-N13-N14-H45 83°; hydrogen bond N13-H···N11 2.12 Å	0.000
2	C1-P2-C4-C5 -48°; C8-C9-C10-N11 -61°; C9-C10-N11-H42 -179°; C9-C12-N13-N14 -172°; C12-N13-N14-H45 -40°; hydrogen bond N13-H···N11 2.03 Å; hydrogen bond N14-H···O17 1.98 Å	0.008
3	C1-P2-C4-C5 -53°; C8-C9-C10-N11 -50°; C9-C10-N11-H42 52°; C9-C12-N13-N14 76°; C12-N13-N14-H45 84°	0.121
4	C1-P2-C4-C5 79°; C8-C9-C10-N11 -48°; C9-C10-N11-H42 55°; C9-C12-N13-N14 74°; C12-N13-N14-H45 -154°	0.191
5	C1-P2-C4-C5 -55°; C8-C9-C10-N11 73°; C9-C10-N11-H42 -165°; C9-C12-N13-N14 58°; C12-N13-N14-H45 -154°; hydrogen bond N13-H···O17 2.22 Å	0.234